## Conformers (computed, gas phase, atoms numbered as in the SMILES, hydrogens last, from a machine-learned potential, ±0.1 kcal/mol)

### O=C(COP(=O)(O)O)NCS

conformer	shape	relative energy (kcal/mol)
1	O1-C2-C3-O4 -20°; C2-C3-O4-P5 80°; C3-O4-P5-O6 32°; O4-P5-O7-H14 44°; O4-P5-O8-H15 -104°; hydrogen bond O7-H···O1 1.81 Å	0.00
2	O1-C2-C3-O4 -18°; C2-C3-O4-P5 77°; C3-O4-P5-O6 29°; O4-P5-O7-H14 -104°; O4-P5-O8-H15 47°; hydrogen bond O8-H···O1 1.83 Å	0.02
3	O1-C2-C3-O4 -22°; C2-C3-O4-P5 80°; C3-O4-P5-O6 30°; O4-P5-O7-H14 79°; O4-P5-O8-H15 46°; hydrogen bond O8-H···O1 1.81 Å	0.68
4	O1-C2-C3-O4 39°; C2-C3-O4-P5 -94°; C3-O4-P5-O6 -178°; O4-P5-O7-H14 18°; O4-P5-O8-H15 -106°; hydrogen bond O7-H···O1 1.70 Å	2.00
5	O1-C2-C3-O4 -41°; C2-C3-O4-P5 94°; C3-O4-P5-O6 178°; O4-P5-O7-H14 106°; O4-P5-O8-H15 -17°; hydrogen bond O8-H···O1 1.70 Å	2.11

19
O=C(COP(=O)(O)O)NCS conformer 1, 0.00 kcal/mol
O 0.567 0.854 -0.485
C -0.467 0.408 -0.004
C -0.612 -1.038 0.443
O 0.354 -1.863 -0.167
P 1.833 -1.875 0.447
O 1.824 -1.659 1.889
O 2.643 -0.899 -0.458
O 2.405 -3.259 -0.033
N -1.545 1.188 0.221
C -1.539 2.573 -0.180
S -1.862 2.849 -1.946
H -1.590 -1.423 0.159
H -0.510 -1.070 1.531
H 2.095 -0.104 -0.612
H 2.415 -3.889 0.692
H -2.425 0.749 0.427
H -2.322 3.099 0.357
H -0.577 3.000 0.078
H -0.688 2.358 -2.358

19
O=C(COP(=O)(O)O)NCS conformer 2, 0.02 kcal/mol
O -0.819 0.791 -0.446
C 0.183 0.688 0.250
C 0.435 -0.503 1.161
O -0.749 -1.223 1.412
P -1.300 -2.198 0.268
O -0.221 -2.730 -0.557
O -2.132 -3.261 1.073
O -2.450 -1.395 -0.413
N 1.161 1.619 0.244
C 1.157 2.667 -0.748
S 1.785 2.162 -2.375
H 0.815 -0.164 2.123
H 1.179 -1.142 0.678
H -1.644 -4.085 1.146
H -2.120 -0.492 -0.585
H 2.030 1.396 0.697
H 0.141 3.032 -0.850
H 1.798 3.476 -0.414
H 0.750 1.364 -2.663

19
O=C(COP(=O)(O)O)NCS conformer 3, 0.68 kcal/mol
O 0.335 -0.990 -0.424
C 0.692 0.094 0.020
C -0.160 1.348 -0.087
O -1.102 1.237 -1.129
P -2.441 0.401 -0.853
O -2.842 0.452 0.541
O -3.475 1.033 -1.851
O -2.158 -0.998 -1.506
N 1.868 0.252 0.662
C 2.661 -0.898 1.026
S 2.090 -1.769 2.512
H 0.464 2.212 -0.305
H -0.667 1.495 0.871
H -3.366 0.715 -2.751
H -1.264 -1.282 -1.229
H 2.038 1.120 1.140
H 2.668 -1.585 0.187
H 3.677 -0.575 1.234
H 0.983 -2.262 1.944

19
O=C(COP(=O)(O)O)NCS conformer 4, 2.00 kcal/mol
O 0.238 -0.534 1.115
C 0.627 -0.010 0.076
C -0.320 0.325 -1.065
O -1.544 0.817 -0.567
P -2.790 -0.158 -0.332
O -3.943 0.579 0.143
O -2.215 -1.332 0.515
O -3.010 -0.879 -1.731
N 1.929 0.250 -0.148
C 2.913 -0.019 0.873
S 3.032 1.259 2.154
H -0.464 -0.577 -1.665
H 0.106 1.097 -1.704
H -1.361 -1.100 0.946
H -3.787 -0.516 -2.166
H 2.172 0.868 -0.902
H 2.673 -0.971 1.334
H 3.894 -0.079 0.411
H 1.848 0.981 2.712

### O=C(COS(=O)(=O)O)NCCc1ccccc1

conformer	shape	relative energy (kcal/mol)
1	O1-C2-C3-O4 25°; C2-C3-O4-S5 -82°; C3-O4-S5-O6 -153°; O4-S5-O8-H20 -45°; O1-C2-N9-C10 172°; hydrogen bond O8-H···O1 1.62 Å	0.00
2	O1-C2-C3-O4 25°; C2-C3-O4-S5 -79°; C3-O4-S5-O6 -22°; O4-S5-O8-H20 -48°; O1-C2-N9-C10 -7°; hydrogen bond O8-H···O1 1.64 Å	0.03
3	O1-C2-C3-O4 -166°; C2-C3-O4-S5 106°; C3-O4-S5-O6 -173°; O4-S5-O8-H20 -85°; O1-C2-N9-C10 7°	0.59
4	O1-C2-C3-O4 -10°; C2-C3-O4-S5 75°; C3-O4-S5-O6 19°; O4-S5-O8-H20 47°; O1-C2-N9-C10 173°; hydrogen bond O8-H···O1 1.64 Å	1.68
5	O1-C2-C3-O4 4°; C2-C3-O4-S5 68°; C3-O4-S5-O6 16°; O4-S5-O8-H20 48°; O1-C2-N9-C10 -169°; hydrogen bond O8-H···O1 1.66 Å	2.05

### O=C(CO[N+](=O)[O-])NCBr

conformer	shape	relative energy (kcal/mol)
1	O1-C2-C3-O4 -179°; C2-C3-O4-N5 178°; C3-O4-N5-O6 -179°; O1-C2-N8-C9 7°; C2-N8-C9-Br10 90°	0.00
2	O1-C2-C3-O4 -14°; C2-C3-O4-N5 -67°; C3-O4-N5-O6 -7°; O1-C2-N8-C9 -11°; C2-N8-C9-Br10 -89°	1.12
3	O1-C2-C3-O4 104°; C2-C3-O4-N5 90°; C3-O4-N5-O6 178°; O1-C2-N8-C9 -11°; C2-N8-C9-Br10 -88°; hydrogen bond N8-H···O7 2.10 Å	1.80
4	O1-C2-C3-O4 -1°; C2-C3-O4-N5 -71°; C3-O4-N5-O6 172°; O1-C2-N8-C9 -168°; C2-N8-C9-Br10 75°	2.58
5	O1-C2-C3-O4 142°; C2-C3-O4-N5 -66°; C3-O4-N5-O6 178°; O1-C2-N8-C9 153°; C2-N8-C9-Br10 -69°	3.24

15
O=C(CO[N+](=O)[O-])NCBr conformer 1, 0.00 kcal/mol
O 0.034 -1.816 1.208
C 0.082 -0.815 0.528
C -0.139 0.533 1.187
O -0.052 1.555 0.185
N -0.289 2.854 0.693
O -0.232 3.693 -0.156
O -0.508 2.946 1.871
N 0.350 -0.812 -0.807
C 0.442 -2.032 -1.520
Br -1.289 -2.611 -2.250
H -1.122 0.532 1.651
H 0.620 0.679 1.952
H 0.250 0.051 -1.314
H 0.755 -2.822 -0.850
H 1.095 -1.936 -2.377

15
O=C(CO[N+](=O)[O-])NCBr conformer 2, 1.12 kcal/mol
O 0.625 1.314 -0.169
C 0.180 0.241 0.160
C 0.888 -1.070 -0.146
O 1.908 -0.901 -1.112
N 1.388 -0.573 -2.388
O 0.190 -0.612 -2.516
O 2.242 -0.318 -3.180
N -0.994 0.084 0.848
C -1.646 1.202 1.419
Br -1.040 1.571 3.257
H 1.433 -1.395 0.739
H 0.181 -1.842 -0.446
H -1.238 -0.831 1.185
H -2.712 1.041 1.500
H -1.406 2.089 0.848

15
O=C(CO[N+](=O)[O-])NCBr conformer 3, 1.80 kcal/mol
O 1.233 0.569 1.739
C 0.447 0.532 0.817
C 0.567 1.493 -0.359
O 1.123 0.842 -1.517
N 0.179 0.261 -2.380
O 0.678 -0.230 -3.344
O -0.990 0.323 -2.067
N -0.605 -0.338 0.758
C -0.705 -1.408 1.678
Br 0.243 -3.018 1.060
H 1.317 2.233 -0.101
H -0.377 1.967 -0.613
H -1.142 -0.372 -0.093
H -0.234 -1.135 2.613
H -1.733 -1.717 1.810

15
O=C(CO[N+](=O)[O-])NCBr conformer 4, 2.58 kcal/mol
O -1.334 1.445 -0.024
C -0.340 0.762 0.017
C -0.301 -0.649 -0.553
O -1.560 -1.006 -1.090
N -2.541 -1.207 -0.084
O -3.634 -1.351 -0.536
O -2.158 -1.236 1.057
N 0.826 1.205 0.597
C 2.082 0.576 0.483
Br 2.966 0.844 -1.274
H 0.371 -0.687 -1.410
H 0.024 -1.369 0.197
H 0.808 2.187 0.827
H 2.013 -0.498 0.589
H 2.778 0.984 1.203

### O=C(CO[N+](=O)[O-])NCc1ccccc1

conformer	shape	relative energy (kcal/mol)
1	O1-C2-C3-O4 -161°; C2-C3-O4-N5 74°; C3-O4-N5-O6 -177°; O1-C2-N8-C9 8°; C2-N8-C9-C10 108°	0.00
2	O1-C2-C3-O4 163°; C2-C3-O4-N5 -75°; C3-O4-N5-O6 -3°; O1-C2-N8-C9 -7°; C2-N8-C9-C10 -118°	0.00
3	O1-C2-C3-O4 -168°; C2-C3-O4-N5 78°; C3-O4-N5-O6 -174°; O1-C2-N8-C9 -5°; C2-N8-C9-C10 -89°	0.19
4	O1-C2-C3-O4 176°; C2-C3-O4-N5 177°; C3-O4-N5-O6 1°; O1-C2-N8-C9 -3°; C2-N8-C9-C10 -93°	0.78
5	O1-C2-C3-O4 175°; C2-C3-O4-N5 177°; C3-O4-N5-O6 1°; O1-C2-N8-C9 -1°; C2-N8-C9-C10 -144°	1.31

### O=C(COc1ccccc1)NCCF

conformer	shape	relative energy (kcal/mol)
1	O1-C2-C3-O4 158°; C2-C3-O4-C5 -74°; C3-O4-C5-C6 -178°; O1-C2-N11-C12 -9°; C2-N11-C12-C13 -101°	0.00
2	O1-C2-C3-O4 -162°; C2-C3-O4-C5 77°; C3-O4-C5-C6 175°; O1-C2-N11-C12 6°; C2-N11-C12-C13 87°	0.06
3	O1-C2-C3-O4 167°; C2-C3-O4-C5 -80°; C3-O4-C5-C6 -173°; O1-C2-N11-C12 2°; C2-N11-C12-C13 87°	0.11
4	O1-C2-C3-O4 178°; C2-C3-O4-C5 -180°; C3-O4-C5-C6 0°; O1-C2-N11-C12 -5°; C2-N11-C12-C13 -88°	0.18
5	O1-C2-C3-O4 -179°; C2-C3-O4-C5 179°; C3-O4-C5-C6 2°; O1-C2-N11-C12 -3°; C2-N11-C12-C13 -83°	0.21

### O=C(COc1ccccc1)NCc1ccncc1

conformer	shape	relative energy (kcal/mol)
1	O1-C2-C3-O4 157°; C2-C3-O4-C5 -69°; C3-O4-C5-C6 -1°; O1-C2-N11-C12 -17°; C2-N11-C12-C13 -77°	0.00
2	O1-C2-C3-O4 155°; C2-C3-O4-C5 -72°; C3-O4-C5-C6 177°; O1-C2-N11-C12 -7°; C2-N11-C12-C13 -108°	1.01
3	O1-C2-C3-O4 -161°; C2-C3-O4-C5 76°; C3-O4-C5-C6 -6°; O1-C2-N11-C12 1°; C2-N11-C12-C13 -94°	1.59
4	O1-C2-C3-O4 -180°; C2-C3-O4-C5 180°; C3-O4-C5-C6 0°; O1-C2-N11-C12 2°; C2-N11-C12-C13 93°	1.73
5	O1-C2-C3-O4 -178°; C2-C3-O4-C5 -178°; C3-O4-C5-C6 2°; O1-C2-N11-C12 -2°; C2-N11-C12-C13 -91°	1.77